Tautomers (calculated, gas phase, 298.15 K, from a machine-learned potential, ±0.6 kcal/mol)

tautomer A: tautomer B | ΔH (A to B) (kcal/mol) | ΔG (A to B) (kcal/mol)
O=C1CC(c2ccccc2)CN1Cl: OC1=CC(c2ccccc2)CN1Cl | 20.6 | 20.7